# Bond strengths of CN(C)CNC(=O)CBr (calculated, isolated molecules, 298.15 K, ±0.5 kcal/mol)

bond: radicals formed | bond dissociation enthalpy (kcal/mol)
- C-N: methyl radical ([CH3]) + C[N]CNC(=O)CBr | 80.2
- C-N: C[N]C + [CH2]NC(=O)CBr | 76.1
- C-N: [CH2]N(C)C + [NH]C(=O)CBr | 93.0
- C-N: CN(C)C[NH] + O=[C]CBr | 98.4
- C-C: CN(C)CN[C]=O + [CH2]Br | 86.3
- C-Br: [CH2]C(=O)NCN(C)C + bromine atom ([Br]) | 66.7
- C-H: [CH2]N(C)CNC(=O)CBr + hydrogen atom ([H]) | 93.6
- C-H: CN(C)[CH]NC(=O)CBr + hydrogen atom ([H]) | 93.4
- N-H: CN(C)C[N]C(=O)CBr + hydrogen atom ([H]) | 109.1
- C-H: CN(C)CNC(=O)[CH]Br + hydrogen atom ([H]) | 94.4